Conformers of CP(C)[C@]1([C@@H](N)O)C[C@](CS(N)(=O)=O)(C(F)F)S[C@@H]1CCO, calculated (isolated molecules, atoms numbered as in the SMILES, hydrogens last, ±0.4 kJ/mol)

conformer: shape, ΔE (kJ/mol)
1: C1-P2-C4-C5 69°; P2-C4-C5-N6 59°; C4-C5-N6-H30 56°; C4-C5-O7-H32 -175°; C8-C9-C10-S11 -69°, 0.00
2: C1-P2-C4-C5 -87°; P2-C4-C5-N6 -67°; C4-C5-N6-H30 -176°; C4-C5-O7-H32 174°; C8-C9-C10-S11 -69°, 1.38
3: C1-P2-C4-C5 97°; P2-C4-C5-N6 -65°; C4-C5-N6-H30 -67°; C4-C5-O7-H32 -58°; C8-C9-C10-S11 -62°; hydrogen bond O22-H···O7 1.97 Å, 7.48
4: C1-P2-C4-C5 179°; P2-C4-C5-N6 -64°; C4-C5-N6-H30 -59°; C4-C5-O7-H32 -59°; C8-C9-C10-S11 162°, 7.69
5: C1-P2-C4-C5 72°; P2-C4-C5-N6 -179°; C4-C5-N6-H30 -171°; C4-C5-O7-H32 -66°; C8-C9-C10-S11 -67°; hydrogen bond N6-H···O13 2.19 Å, 12.94